## Electron affinities of radicals, computed (gas phase, 298.15 K, from a machine-learned potential, ±0.5 kcal/mol)

radical: anion | electron affinity (kcal/mol)
C=C[C](O)C(=O)OCS: C=C[C-](O)C(=O)OCS | 40.9
C=CC([O])C(=O)OCS: C=CC([O-])C(=O)OCS | 62.5
C=CC(O)C(=O)OC[S]: C=CC(O)C(=O)OC[S-] | 63.3
N=C(Br)C[O]: N=C(Br)C[O-] | 67.4
CC[CH]S(=O)(=O)NCC: CC[CH-]S(=O)(=O)NCC | 45.1
CCCS(=O)(=O)[N]CC: CCCS(=O)(=O)[N-]CC | 66.8
O=C1[N]CC1C(F)(F)F: O=C1[N-]CC1C(F)(F)F | 75.7
O=C1NC[C]1C(F)(F)F: O=C1NC[C-]1C(F)(F)F | 61.0